Bond dissociation enthalpy by substituent (computed, gas phase, 298.15 K, from a machine-learned potential, ±2 kJ/mol)

substituent	molecule	product	bond dissociation enthalpy (kJ/mol)
cyclopropyl	CP(C)(=O)c1ccc(C2CC2)cc1	CP(C)(=O)c1c[c]c(C2CC2)cc1 + [H]	469
methylthio	CSc1ccc(P(C)(C)=O)cc1	CSc1[c]cc(P(C)(C)=O)cc1 + [H]	469
phenyl	CP(C)(=O)c1ccc(-c2ccccc2)cc1	CP(C)(=O)c1c[c]c(-c2ccccc2)cc1 + [H]	471
methoxy	COc1ccc(P(C)(C)=O)cc1	COc1[c]cc(P(C)(C)=O)cc1 + [H]	471
H	CP(C)(=O)c1ccccc1 (dimethylphosphorylbenzene)	CP(C)(=O)c1c[c]ccc1 + [H]	471
methoxycarbonyl	COC(=O)c1ccc(P(C)(C)=O)cc1	COC(=O)c1[c]cc(P(C)(C)=O)cc1 + [H]	476
carboxy	CP(C)(=O)c1ccc(C(=O)O)cc1	CP(C)(=O)c1c[c]c(C(=O)O)cc1 + [H]	476
trifluoromethyl	CP(C)(=O)c1ccc(C(F)(F)F)cc1	CP(C)(=O)c1c[c]c(C(F)(F)F)cc1 + [H]	478

substituent	molecule	product	bond dissociation enthalpy (kJ/mol)
hydroxymethyl	C=CCNc1cccc(CO)c1	C=CCNc1[c]ccc(CO)c1 + [H]	471
carbamoyl	C=CCNc1cccc(C(N)=O)c1	C=CCNc1[c]ccc(C(N)=O)c1 + [H]	471
H	C=CCNc1ccccc1	C=CCNc1[c]cccc1 + [H]	471
formyl	C=CCNc1cccc(C=O)c1	C=CCNc1[c]ccc(C=O)c1 + [H]	471
methoxycarbonyl	C=CCNc1cccc(C(=O)OC)c1	C=CCNc1[c]ccc(C(=O)OC)c1 + [H]	471
methyl	C=CCNc1cccc(C)c1	C=CCNc1[c]ccc(C)c1 + [H]	472
cyclopropyl	C=CCNc1cccc(C2CC2)c1	C=CCNc1[c]ccc(C2CC2)c1 + [H]	472
trifluoromethyl	C=CCNc1cccc(C(F)(F)F)c1	C=CCNc1[c]ccc(C(F)(F)F)c1 + [H]	473
vinyl	C=CCNc1cccc(C=C)c1	C=CCNc1[c]ccc(C=C)c1 + [H]	474
mercapto	C=CCNc1cccc(S)c1	C=CCNc1[c]ccc(S)c1 + [H]	474
chloro	C=CCNc1cccc(Cl)c1	C=CCNc1[c]ccc(Cl)c1 + [H]	476
methoxy	C=CCNc1cccc(OC)c1	C=CCNc1[c]ccc(OC)c1 + [H]	476

substituent	molecule	product	bond dissociation enthalpy (kJ/mol)
hydroxy	Cc1ccc(O)s1	Cc1[c]cc(O)s1 + [H]	481
ethyl	CCc1ccc(C)s1	CCc1c[c]c(C)s1 + [H]	481
isopropyl	Cc1ccc(C(C)C)s1	Cc1[c]cc(C(C)C)s1 + [H]	481
mercapto	Cc1ccc(S)s1	Cc1[c]cc(S)s1 + [H]	482
4-methylphenyl	Cc1ccc(-c2ccc(C)s2)cc1	Cc1ccc(-c2c[c]c(C)s2)cc1 + [H]	482
acetamido	CC(=O)Nc1ccc(C)s1	CC(=O)Nc1c[c]c(C)s1 + [H]	482
phenyl	Cc1ccc(-c2ccccc2)s1	Cc1[c]cc(-c2ccccc2)s1 + [H]	482
phenoxy	Cc1ccc(Oc2ccccc2)s1	Cc1[c]cc(Oc2ccccc2)s1 + [H]	482
acetyl	CC(=O)c1ccc(C)s1	CC(=O)c1c[c]c(C)s1 + [H]	483
4-nitrophenyl	Cc1ccc(-c2ccc([N+](=O)[O-])cc2)s1	Cc1[c]cc(-c2ccc([N+](=O)[O-])cc2)s1 + [H]	484
methylsulfonyl	Cc1ccc(S(C)(=O)=O)s1	Cc1[c]cc(S(C)(=O)=O)s1 + [H]	484
trifluoromethyl	Cc1ccc(C(F)(F)F)s1	Cc1[c]cc(C(F)(F)F)s1 + [H]	485